Enthalpies of homolysis (calculated, gas phase, 298.15 K, some bonds left out, from a machine-learned potential, ±0.4 kcal/mol)

CC(C)(CS)C1CC1:

bond: radicals formed; enthalpy of homolysis (kcal/mol)
- C-S: [CH2]C(C)(C)C1CC1 + sulfanyl radical, [SH]; 75.9
- C-C: C[C](C)C1CC1 + [CH2]S; 79.0
- C-C: methyl radical, [CH3] + C[C](CS)C1CC1; 83.1
- S-H: CC(C)(C[S])C1CC1 + hydrogen atom, [H]; 86.6
- C-C: C[C](C)CS + [CH]1CC1; 93.4
- C-H: CC(C)([CH]S)C1CC1 + hydrogen atom, [H]; 94.2
- C-H: [CH2]C(C)(CS)C1CC1 + hydrogen atom, [H]; 101.8
- C-H: CC(C)(CS)[C]1CC1 + hydrogen atom, [H]; 105.5
- C-H: CC(C)(CS)C1[CH]C1 + hydrogen atom, [H]; 108.3

CC(O)C1CO1:

- C-C: methyl radical, [CH3] + O[CH]C1CO1; 85.1
- C-H: C[C](O)C1CO1 + hydrogen atom, [H]; 92.0
- C-C: C[CH]O + [CH]1CO1; 94.4
- C-O: C[CH]C1CO1 + hydroxyl radical, [OH]; 94.5
- C-H: [CH2]C(O)C1CO1 + hydrogen atom, [H]; 103.0
- C-H: CC(O)[C]1CO1 + hydrogen atom, [H]; 103.8
- C-H: CC(O)C1[CH]O1 + hydrogen atom, [H]; 104.6
- O-H: CC([O])C1CO1 + hydrogen atom, [H]; 108.3

CCC(=O)Br:

- C-Br: CC[C]=O + bromine atom, [Br]; 69.9
- C-C: methyl radical, [CH3] + [CH2]C(=O)Br; 86.5
- C-H: C[CH]C(=O)Br + hydrogen atom, [H]; 92.6
- C-H: [CH2]CC(=O)Br + hydrogen atom, [H]; 102.4

COCNC(=O)CC=O:

- C-C: [CH2]C(=O)NCOC + formyl radical, [CH]=O; 79.8
- C-C: COCN[C]=O + [CH2]C=O; 80.5
- C-O: methoxy radical, C[O] + [CH2]NC(=O)CC=O; 81.8
- C-O: methyl radical, [CH3] + [O]CNC(=O)CC=O; 84.4
- C-H: COCNC(=O)C[C]=O + hydrogen atom, [H]; 90.1
- C-H: COCNC(=O)[CH]C=O + hydrogen atom, [H]; 92.0
- C-H: CO[CH]NC(=O)CC=O + hydrogen atom, [H]; 94.2
- C-N: [CH2]OC + [NH]C(=O)CC=O; 98.0
- C-H: [CH2]OCNC(=O)CC=O + hydrogen atom, [H]; 98.0
- C-N: COC[NH] + O=[C]CC=O; 99.3
- N-H: COC[N]C(=O)CC=O + hydrogen atom, [H]; 111.0

O=CCC(O)O:

- C-C: [CH2]C=O + O[CH]O; 84.9
- C-C: formyl radical, [CH]=O + [CH2]C(O)O; 85.3
- C-H: O=[C]CC(O)O + hydrogen atom, [H]; 89.8
- C-H: O=CC[C](O)O + hydrogen atom, [H]; 93.6
- C-H: O=C[CH]C(O)O + hydrogen atom, [H]; 94.6
- C-O: O=CC[CH]O + hydroxyl radical, [OH]; 98.6
- O-H: [O]C(O)CC=O + hydrogen atom, [H]; 107.5

CC(=O)NC=CCC#N:

- C-H: CC(=O)NC=C[CH]C#N + hydrogen atom, [H]; 76.3
- C-N: acetyl radical, C[C]=O + N#CCC=C[NH]; 82.0
- C-C: methyl radical, [CH3] + N#CCC=CN[C]=O; 89.8
- C-C: [CH]=CNC(C)=O + [CH2]C#N; 95.1
- N-H: CC(=O)[N]C=CCC#N + hydrogen atom, [H]; 96.5
- C-H: [CH2]C(=O)NC=CCC#N + hydrogen atom, [H]; 97.9
- C-C: [CH2]C=CNC(C)=O + [C]#N; 103.4
- C-N: CC([NH])=O + [CH]=CCC#N; 111.2
- C-H: CC(=O)NC=[C]CC#N + hydrogen atom, [H]; 112.1

Nc1ncsn1:

- N-H: [NH]c1ncsn1 + hydrogen atom, [H]; 98.5
- C-N: amino radical, [NH2] + [c]1ncsn1; 111.7
- C-H: Nc1n[c]sn1 + hydrogen atom, [H]; 112.8

CC(=O)CCOC=O:

- C-C: [CH2]C(C)=O + [CH2]OC=O; 84.1
- C-C: acetyl radical, C[C]=O + [CH2]COC=O; 84.3
- C-C: methyl radical, [CH3] + O=[C]CCOC=O; 85.4
- C-O: [CH2]CC(C)=O + [O]C=O; 91.7
- C-H: CC(=O)[CH]COC=O + hydrogen atom, [H]; 93.9
- C-H: [CH2]C(=O)CCOC=O + hydrogen atom, [H]; 96.4
- C-H: CC(=O)C[CH]OC=O + hydrogen atom, [H]; 99.1
- C-H: CC(=O)CCO[C]=O + hydrogen atom, [H]; 99.2
- C-O: CC(=O)CC[O] + formyl radical, [CH]=O; 100.2